# Computed geometry of O/N=C(\CNc1cccc2cccc(S)c12)c1nncs1, C14H12N4OS2 (isolated molecules, Å, at the energy minimum)

33
O/N=C(\CNc1cccc2cccc(S)c12)c1nncs1
S -1.353 2.541 1.336
C 1.351 0.314 -2.728
H 2.277 -0.894 2.224
H 0.946 -0.448 3.280
H 0.116 2.146 -4.110
C -1.318 3.185 -1.232
H 0.143 1.039 1.821
C -3.272 -2.230 1.266
H -2.043 3.896 -0.864
C 0.476 1.281 -2.177
O 2.375 -3.106 1.776
N 0.992 -3.106 1.633
C 0.939 0.399 0.064
H -4.264 -2.547 0.989
H 2.314 -1.236 0.097
N 0.868 0.453 1.443
H 2.603 -4.013 1.557
C 1.209 -0.690 2.251
C -0.992 3.163 -2.598
N -3.044 -1.092 1.855
H -1.982 1.364 1.481
C -0.982 -1.916 1.703
C 1.769 -0.542 -0.527
C 1.970 -0.590 -1.914
C -0.757 2.300 -0.335
H -1.447 3.875 -3.272
H 1.511 0.310 -3.797
C -0.129 2.211 -3.058
N -1.711 -0.912 2.105
C 0.211 1.328 -0.771
H 2.635 -1.338 -2.324
S -1.883 -3.187 0.965
C 0.473 -1.955 1.861

Rotational constants (GHz): 0.380, 0.220, 0.181